Relaxed molecules, calculated positions (Å). Atoms in no particular order

atom x y z
C1 -0.364 3.142 -2.106
O2 -0.990 -2.554 -1.058
H3 -0.324 -2.875 1.413
C4 0.994 1.659 -0.806
C5 1.009 -1.786 2.643
C6 -0.685 -0.755 1.089
C7 -1.176 0.958 -1.557
C8 -0.327 -1.939 1.973
H9 -1.068 -2.071 2.764
C10 0.817 2.892 -1.423
H11 1.909 1.458 -0.265
H12 -1.956 0.210 -1.615
C13 -1.366 2.185 -2.181
O14 1.295 -2.845 3.427
H15 -2.279 2.398 -2.718
C16 -0.096 -1.749 -1.160
C17 0.003 0.681 -0.864
H18 2.158 -2.665 3.821
C19 0.184 -0.647 -0.163
H20 0.574 -1.761 -2.039
H21 -1.728 -0.846 0.785
H22 1.585 3.650 -1.377
H23 1.239 -0.728 0.115
H24 -0.582 0.168 1.658
Cl25 -0.586 4.672 -2.886
O26 1.760 -0.851 2.526

Bonds of each atom but hydrogen, with their lengths:
C1: C10 1.387, C13 1.388, Cl25 1.732
O2: C16 1.207
C4: C10 1.390, H11 1.082, C17 1.394
C5: C8 1.502, O14 1.348, O26 1.205
C6: C8 1.520, C19 1.528, H21 1.090, H24 1.089
C7: H12 1.082, C13 1.390, C17 1.395
C8: H3 1.091, C5 1.502, C6 1.520, H9 1.092
C10: C1 1.387, C4 1.390, H22 1.080
C13: C1 1.388, C7 1.390, H15 1.080
O14: C5 1.348, H18 0.966
C16: O2 1.207, C19 1.512, H20 1.105
C17: C4 1.394, C7 1.395, C19 1.513
C19: C6 1.528, C16 1.512, C17 1.513, H23 1.094
Cl25: C1 1.732
O26: C5 1.205

Double bonds: O2=C16, C5=O26
Aromatic bonds: C1:C10, C1:C13, C4:C10, C4:C17, C7:C13, C7:C17

SMILES: O=C[C@H](CCC(=O)O)c1ccc(Cl)cc1

Atoms in the order of the SMILES: O2, C16, C19, C6, C8, C5, O26, O14, C17, C4, C10, C1, Cl25, C13, C7


atom x y z
C1 1.412 -0.570 -0.386
H2 3.223 2.132 -0.316
F3 -3.677 -2.549 1.157
C4 -0.375 1.345 -1.929
H5 -0.001 0.959 -2.878
Si6 0.922 1.248 -0.587
C7 0.223 1.862 1.025
C8 -2.575 -1.886 0.802
N9 0.265 -1.417 -0.071
H10 -1.502 -2.641 2.451
F11 -2.718 -0.621 1.203
C12 -1.344 -2.530 1.383
H13 -0.396 -1.623 -0.799
H14 2.123 -0.680 0.433
H15 -0.075 2.910 0.946
H16 2.859 1.846 -2.018
H17 -0.688 2.378 -2.093
C18 2.444 2.210 -1.077
H19 1.892 -0.955 -1.287
O20 0.614 -1.414 2.167
H21 2.211 3.268 -1.204
F22 -2.552 -1.868 -0.547
H23 0.953 1.773 1.830
H24 -1.266 0.776 -1.657
C25 -0.063 -1.721 1.202
H26 -0.657 1.286 1.316
H27 -1.246 -3.516 0.934

Bonds of each atom but hydrogen, with their lengths:
C1: Si6 1.894, N9 1.460, H14 1.090, H19 1.091
F3: C8 1.334
C4: H5 1.091, Si6 1.869, H17 1.092, H24 1.092
Si6: C1 1.894, C4 1.869, C7 1.861, C18 1.866
C7: Si6 1.861, H15 1.092, H23 1.090, H26 1.091
C8: F3 1.334, F11 1.335, C12 1.506, F22 1.349
N9: C1 1.460, H13 1.005, C25 1.349
F11: C8 1.335
C12: C8 1.506, H10 1.085, C25 1.526, H27 1.088
C18: H2 1.092, Si6 1.866, H16 1.091, H21 1.091
O20: C25 1.218
F22: C8 1.349
C25: N9 1.349, C12 1.526, O20 1.218

Double bond: O20=C25

SMILES: C[Si](C)(C)CNC(=O)CC(F)(F)F

Atoms in the order of the SMILES: C4, Si6, C18, C7, C1, N9, C25, O20, C12, C8, F22, F11, F3